Electron affinities of radicals, computed (isolated molecules, 298.15 K, ±2 kJ/mol)

radical,anion,electron affinity (kJ/mol)
C=C([O])Cc1ccc(C(F)(F)F)cc1,C=C([O-])Cc1ccc(C(F)(F)F)cc1,224
[C]#Cc1cncc(C(=O)OC)c1,[C-]#Cc1cncc(C(=O)OC)c1,346
N#CC[C](C#N)OC(F)(F)F,N#CC[C-](C#N)OC(F)(F)F,260
C=C(C)c1cc([CH]C(C)=O)no1,C=C(C)c1cc([CH-]C(C)=O)no1,218
[CH2]C(=O)Cc1cc(C(=C)C)on1,C=C(C)c1cc(CC([CH2-])=O)no1,218
O=C([N]CF)OCC(F)(F)F,O=C([N-]CF)OCC(F)(F)F,337
NCc1ccncc1C([O])=O,NCc1ccncc1C(=O)[O-],387
[NH]Cc1ccco1,[NH-]Cc1ccco1,99
[CH2]S(=O)(=O)c1cccc(S)c1O,[CH2-]S(=O)(=O)c1cccc(S)c1O,273
CS(=O)(=O)c1cccc([S])c1O,CS(=O)(=O)c1cccc([S-])c1O,307
CS(=O)(=O)c1cccc(S)c1[O],CS(=O)(=O)c1cccc(S)c1[O-],315